Conformers, computed (isolated molecules, atoms numbered as in the SMILES, hydrogens last, ±0.1 kcal/mol):

NN[C@H]1CCCN([C@H](O)[C@H]2C[C@H](F)CCS2)CC1:

{"conformer": "1", "shape": "H19-N1-N2-C3 89°; N1-N2-C3-C4 159°; C6-N7-C8-O9 -147°; N7-C8-O9-H30 38°; N7-C8-C10-C11 180°; C8 on C10 equatorial; F13 on C12 axial", "energy_above_the_lowest_kcal_per_mol": 0.00}
{"conformer": "2", "shape": "H19-N1-N2-C3 -90°; N1-N2-C3-C4 -75°; C6-N7-C8-O9 60°; N7-C8-O9-H30 62°; N7-C8-C10-C11 -167°; C8 on C10 equatorial; F13 on C12 axial", "energy_above_the_lowest_kcal_per_mol": 1.53}
{"conformer": "3", "shape": "H19-N1-N2-C3 -88°; N1-N2-C3-C4 167°; C6-N7-C8-O9 173°; N7-C8-O9-H30 -178°; N7-C8-C10-C11 61°; C8 on C10 equatorial; F13 on C12 axial", "energy_above_the_lowest_kcal_per_mol": 2.64}
{"conformer": "4", "shape": "H19-N1-N2-C3 158°; N1-N2-C3-C4 163°; C6-N7-C8-O9 75°; N7-C8-O9-H30 40°; N7-C8-C10-C11 178°; C8 on C10 axial; F13 on C12 equatorial", "energy_above_the_lowest_kcal_per_mol": 3.75}
{"conformer": "5", "shape": "H19-N1-N2-C3 -85°; N1-N2-C3-C4 66°; C6-N7-C8-O9 -69°; N7-C8-O9-H30 -33°; N7-C8-C10-C11 56°; C8 on C10 axial; F13 on C12 equatorial", "energy_above_the_lowest_kcal_per_mol": 4.73}

NN[C@H]1CCCN([C@H](O)[C@H]2C[C@@H](F)CCS2)CC1:

{"conformer": "1", "shape": "H19-N1-N2-C3 -87°; N1-N2-C3-C4 164°; C6-N7-C8-O9 -75°; N7-C8-O9-H30 72°; N7-C8-C10-C11 -171°; C8 on C10 equatorial; F13 on C12 equatorial", "energy_above_the_lowest_kcal_per_mol": 0.00}
{"conformer": "2", "shape": "H19-N1-N2-C3 -84°; N1-N2-C3-C4 179°; C6-N7-C8-O9 63°; N7-C8-O9-H30 -62°; N7-C8-C10-C11 -164°; C8 on C10 equatorial; F13 on C12 equatorial", "energy_above_the_lowest_kcal_per_mol": 0.14}
{"conformer": "3", "shape": "H19-N1-N2-C3 89°; N1-N2-C3-C4 161°; C6-N7-C8-O9 -71°; N7-C8-O9-H30 162°; N7-C8-C10-C11 -172°; C8 on C10 equatorial; F13 on C12 equatorial", "energy_above_the_lowest_kcal_per_mol": 0.23}
{"conformer": "4", "shape": "H19-N1-N2-C3 86°; N1-N2-C3-C4 170°; C6-N7-C8-O9 66°; N7-C8-O9-H30 51°; N7-C8-C10-C11 98°; C8 on C10 equatorial; F13 on C12 equatorial", "energy_above_the_lowest_kcal_per_mol": 2.08}
{"conformer": "5", "shape": "H19-N1-N2-C3 -179°; N1-N2-C3-C4 60°; C6-N7-C8-O9 74°; N7-C8-O9-H30 39°; N7-C8-C10-C11 179°; C8 on C10 equatorial; F13 on C12 equatorial", "energy_above_the_lowest_kcal_per_mol": 2.46}

NN[C@H]1CCCN([C@H](O)[C@@H]2C[C@@H](F)CCS2)CC1:

{"conformer": "1", "shape": "H19-N1-N2-C3 88°; N1-N2-C3-C4 165°; C6-N7-C8-O9 55°; N7-C8-O9-H30 68°; N7-C8-C10-C11 -51°; C8 on C10 equatorial; F13 on C12 axial", "energy_above_the_lowest_kcal_per_mol": 0.00}
{"conformer": "2", "shape": "H19-N1-N2-C3 -156°; N1-N2-C3-C4 -61°; C6-N7-C8-O9 64°; N7-C8-O9-H30 -177°; N7-C8-C10-C11 -50°; C8 on C10 axial; F13 on C12 equatorial", "energy_above_the_lowest_kcal_per_mol": 0.97}
{"conformer": "3", "shape": "H19-N1-N2-C3 -153°; N1-N2-C3-C4 -57°; C6-N7-C8-O9 173°; N7-C8-O9-H30 -43°; N7-C8-C10-C11 48°; C8 on C10 equatorial; F13 on C12 axial", "energy_above_the_lowest_kcal_per_mol": 2.57}
{"conformer": "4", "shape": "H19-N1-N2-C3 88°; N1-N2-C3-C4 167°; C6-N7-C8-O9 55°; N7-C8-O9-H30 177°; N7-C8-C10-C11 -55°", "energy_above_the_lowest_kcal_per_mol": 3.20}
{"conformer": "5", "shape": "H19-N1-N2-C3 -84°; N1-N2-C3-C4 169°; C6-N7-C8-O9 42°; N7-C8-O9-H30 58°; N7-C8-C10-C11 -172°; C8 on C10 equatorial; F13 on C12 axial", "energy_above_the_lowest_kcal_per_mol": 3.31}

CSc1nc(N(C)C(=O)c2nc(N)oc2[C@H](CO)OCF)ns1:

{"conformer": "1", "shape": "C1-S2-C3-N4 2°; N4-C5-N6-C7 53°; C5-N6-C8-O9 -157°; N6-C8-C10-N11 29°; N11-C12-N13-H30 19°", "energy_above_the_lowest_kcal_per_mol": 0.00}
{"conformer": "2", "shape": "C1-S2-C3-N4 -3°; N4-C5-N6-C7 -153°; C5-N6-C8-O9 -172°; N6-C8-C10-N11 50°; N11-C12-N13-H30 18°", "energy_above_the_lowest_kcal_per_mol": 0.11}
{"conformer": "3", "shape": "C1-S2-C3-N4 0°; N4-C5-N6-C7 -145°; C5-N6-C8-O9 -155°; N6-C8-C10-N11 35°; N11-C12-N13-H30 -21°", "energy_above_the_lowest_kcal_per_mol": 1.37}
{"conformer": "4", "shape": "C1-S2-C3-N4 178°; N4-C5-N6-C7 -44°; C5-N6-C8-O9 160°; N6-C8-C10-N11 -40°; N11-C12-N13-H30 155°", "energy_above_the_lowest_kcal_per_mol": 2.40}
{"conformer": "5", "shape": "C1-S2-C3-N4 -3°; N4-C5-N6-C7 -140°; C5-N6-C8-O9 -157°; N6-C8-C10-N11 24°; N11-C12-N13-H30 -157°", "energy_above_the_lowest_kcal_per_mol": 2.75}